Acidities, calculated (isolated molecules, 298.15 K, ±0.6 kcal/mol)

**N#CCOC(=S)C[N+](=O)[O-]**

{"ion_formed": "N#CCOC(=S)[CH-][N+](=O)[O-]", "atom": "C", "deprotonation_enthalpy_kcal_per_mol": 319.7}
{"ion_formed": "N#C[CH-]OC(=S)C[N+](=O)[O-]", "atom": "C", "deprotonation_enthalpy_kcal_per_mol": 344.5}

**N#Cc1ccc(COC(=S)CB(O)O)cc1**

{"ion_formed": "N#Cc1ccc(COC(=S)CB([O-])O)cc1", "atom": "O", "deprotonation_enthalpy_kcal_per_mol": 338.4}

**NC(=O)COC(=S)Cc1ccc(N)cc1**

{"ion_formed": "[NH-]C(=O)COC(=S)Cc1ccc(N)cc1", "atom": "N", "deprotonation_enthalpy_kcal_per_mol": 351.6}
{"ion_formed": "[NH-]c1ccc(CC(=S)OCC(N)=O)cc1", "atom": "N", "deprotonation_enthalpy_kcal_per_mol": 353.2}
{"ion_formed": "NC(=O)[CH-]OC(=S)Cc1ccc(N)cc1", "atom": "C", "deprotonation_enthalpy_kcal_per_mol": 362.9}

**NCCC(=S)OC[N+](=O)[O-]**

{"ion_formed": "NCCC(=S)O[CH-][N+](=O)[O-]", "atom": "C", "deprotonation_enthalpy_kcal_per_mol": 346.8}

**NCCC(=S)OCc1ccc(N)cc1**

{"ion_formed": "[NH-]c1ccc(COC(=S)CCN)cc1", "atom": "N", "deprotonation_enthalpy_kcal_per_mol": 356.1}